Proton affinities, computed (gas phase, 298.15 K, machine-learned potential, ±2 kJ/mol)

**C#CCC(OC)(OC)C(F)F**

ion formed,atom,proton affinity (kJ/mol)
C#CCC(OC)([OH+]C)C(F)F,O,805

**CN(C)C=S**

ion formed,atom,proton affinity (kJ/mol)
CN(C)C=[SH+],S,906

**Cc1c(Cl)oc(NO)c1N(OCO)C(=O)C(F)F**

ion formed,atom,proton affinity (kJ/mol)
Cc1c(Cl)oc([NH2+]O)c1N(OCO)C(=O)C(F)F,N,885
Cc1c(Cl)oc(NO)c1N(OCO)C(=[OH+])C(F)F,O,864

**CSCNC(=O)c1cccc(C#N)c1**

ion formed,atom,proton affinity (kJ/mol)
CSCNC(=[OH+])c1cccc(C#N)c1,O,869
C[SH+]CNC(=O)c1cccc(C#N)c1,S,839
CSCNC(=O)c1cccc(C#[NH+])c1,N,808

**C=Cc1cc(-c2ccccc2)on1**

ion formed,atom,proton affinity (kJ/mol)
C=Cc1cc(-c2ccccc2)o[nH+]1,N,901

**OC(Cl)Br**

ion formed,atom,proton affinity (kJ/mol)
[OH2+]C(Cl)Br,O,685

**O=C(OCC(F)(F)F)C(O)c1ccccc1**

ion formed,atom,proton affinity (kJ/mol)
OC(C(=[OH+])OCC(F)(F)F)c1ccccc1,O,826
O=C(OCC(F)(F)F)C([OH2+])c1ccccc1,O,807
O=C([OH+]CC(F)(F)F)C(O)c1ccccc1,O,748